Conformers of COC(=O)c1ncccc1NC(C)=O (calculated, isolated molecules, atoms numbered as in the SMILES, hydrogens last, machine-learned potential, ±0.1 kcal/mol)

conformer,shape,ΔE (kcal/mol)
1,C1-O2-C3-O4 0°; O2-C3-C5-N6 0°; C9-C10-N11-C12 1°; C10-N11-C12-C13 177°; hydrogen bond N11-H···O4 1.82 Å,0.00
2,C1-O2-C3-O4 0°; O2-C3-C5-N6 158°; C9-C10-N11-C12 8°; C10-N11-C12-C13 178°,5.29
3,C1-O2-C3-O4 1°; O2-C3-C5-N6 19°; C9-C10-N11-C12 -38°; C10-N11-C12-C13 -1°; hydrogen bond N11-H···O4 1.93 Å,6.43
4,C1-O2-C3-O4 163°; O2-C3-C5-N6 -32°; C9-C10-N11-C12 14°; C10-N11-C12-C13 179°; hydrogen bond N11-H···O4 1.87 Å,7.00